**Binding of pairs of molecules (computed, isolated molecules, best geometry found, against the relaxed molecules far apart, machine-learned potential, ±0.1 kcal/mol)**

| pair | binding energy (kcal/mol) | closest contact |
| --- | --- | --- |
| methane (C) with acetylene (C#C) | 0.7 | H···H 2.57 Å |
| methylphosphine (CP) with fluorine (FF) | 0.8 | H···F 2.87 Å |
| ethane (CC) with dimethyl sulfoxide (CS(C)=O) | 2.0 | H···H 2.58 Å |
| C#C[C@@H](C)N=O with hydrogen bromide (Br) | 3.3 | O···H 2.12 Å |
| C1=CCC1 with pyrrole (c1cc[nH]c1) | 4.1 | C···H 2.48 Å |
| FCCCBr with acetonitrile (CC#N) | 4.9 | H···N 2.65 Å |
| 2-pyridone (O=c1cccc[nH]1) with chlorine (ClCl) | 5.9 | O···Cl 2.56 Å |
| C[C@@H](O)[C@@H](O)Cl with hydrogen fluoride (F) | 7.7 | O···H 1.66 Å |